**Bond strengths, calculated (isolated molecules, 298.15 K, ±2 kJ/mol)**

Nc1ccc(C(=O)O)cn1

| bond | radicals formed | bond dissociation enthalpy (kJ/mol) |
| --- | --- | --- |
| C-N | amino radical ([NH2]) + O=C(O)c1cc[c]nc1 | 449.1 |
| C-C | Nc1cc[c]cn1 + O=[C]O | 459.9 |
| C-O | Nc1ccc([C]=O)cn1 + hydroxyl radical ([OH]) | 457.1 |
| N-H | [NH]c1ccc(C(=O)O)cn1 + hydrogen atom ([H]) | 406.7 |
| C-H | Nc1[c]cc(C(=O)O)cn1 + hydrogen atom ([H]) | 474.1 |
| C-H | Nc1c[c]c(C(=O)O)cn1 + hydrogen atom ([H]) | 479.1 |
| O-H | Nc1ccc(C([O])=O)cn1 + hydrogen atom ([H]) | 459.4 |
| C-H | Nc1ccc(C(=O)O)[c]n1 + hydrogen atom ([H]) | 453.8 |

Nc1ccc(C(F)(F)F)cn1

| bond | radicals formed | bond dissociation enthalpy (kJ/mol) |
| --- | --- | --- |
| C-N | amino radical ([NH2]) + FC(F)(F)c1cc[c]nc1 | 447.8 |
| C-C | Nc1cc[c]cn1 + F[C](F)F | 470.8 |
| C-F | Nc1ccc([C](F)F)cn1 + fluorine atom ([F]) | 503.4 |
| N-H | [NH]c1ccc(C(F)(F)F)cn1 + hydrogen atom ([H]) | 407.6 |
| C-H | Nc1[c]cc(C(F)(F)F)cn1 + hydrogen atom ([H]) | 474.8 |
| C-H | Nc1c[c]c(C(F)(F)F)cn1 + hydrogen atom ([H]) | 475.0 |
| C-H | Nc1ccc(C(F)(F)F)[c]n1 + hydrogen atom ([H]) | 453.5 |

Nc1ccc(C(F)(F)F)nc1

| bond | radicals formed | bond dissociation enthalpy (kJ/mol) |
| --- | --- | --- |
| C-N | amino radical ([NH2]) + FC(F)(F)c1cc[c]cn1 | 443.5 |
| C-C | Nc1cc[c]nc1 + F[C](F)F | 445.4 |
| C-F | Nc1ccc([C](F)F)nc1 + fluorine atom ([F]) | 501.4 |
| N-H | [NH]c1ccc(C(F)(F)F)nc1 + hydrogen atom ([H]) | 390.0 |
| C-H | Nc1[c]cc(C(F)(F)F)nc1 + hydrogen atom ([H]) | 474.0 |
| C-H | Nc1c[c]c(C(F)(F)F)nc1 + hydrogen atom ([H]) | 477.0 |
| C-H | Nc1[c]nc(C(F)(F)F)cc1 + hydrogen atom ([H]) | 448.4 |

Nc1ccc(C2CC2)cn1

| bond | radicals formed | bond dissociation enthalpy (kJ/mol) |
| --- | --- | --- |
| C-N | amino radical ([NH2]) + [c]1ccc(C2CC2)cn1 | 437.3 |
| C-C | Nc1cc[c]cn1 + [CH]1CC1 | 476.0 |
| N-H | [NH]c1ccc(C2CC2)cn1 + hydrogen atom ([H]) | 388.4 |
| C-H | Nc1[c]cc(C2CC2)cn1 + hydrogen atom ([H]) | 471.2 |
| C-H | Nc1c[c]c(C2CC2)cn1 + hydrogen atom ([H]) | 466.6 |
| C-H | Nc1ccc([C]2CC2)cn1 + hydrogen atom ([H]) | 407.6 |
| C-H | Nc1ccc(C2[CH]C2)cn1 + hydrogen atom ([H]) | 452.3 |
| C-H | Nc1ccc(C2CC2)[c]n1 + hydrogen atom ([H]) | 446.3 |

Nc1ccc(C2CC2)nc1

| bond | radicals formed | bond dissociation enthalpy (kJ/mol) |
| --- | --- | --- |
| C-N | amino radical ([NH2]) + [c]1ccc(C2CC2)nc1 | 427.8 |
| C-C | Nc1cc[c]nc1 + [CH]1CC1 | 457.5 |
| N-H | [NH]c1ccc(C2CC2)nc1 + hydrogen atom ([H]) | 367.3 |
| C-H | Nc1[c]cc(C2CC2)nc1 + hydrogen atom ([H]) | 470.1 |
| C-H | Nc1c[c]c(C2CC2)nc1 + hydrogen atom ([H]) | 464.1 |
| C-H | Nc1ccc([C]2CC2)nc1 + hydrogen atom ([H]) | 411.9 |
| C-H | Nc1ccc(C2[CH]C2)nc1 + hydrogen atom ([H]) | 452.5 |
| C-H | Nc1[c]nc(C2CC2)cc1 + hydrogen atom ([H]) | 444.6 |

Nc1ccc(Cc2ccccc2)nc1

| bond | radicals formed | bond dissociation enthalpy (kJ/mol) |
| --- | --- | --- |
| C-N | amino radical ([NH2]) + [c]1ccc(Cc2ccccc2)nc1 | 435.8 |
| C-C | Nc1cc[c]nc1 + benzyl radical ([CH2]c1ccccc1) | 367.9 |
| C-C | [CH2]c1ccc(N)cn1 + phenyl radical ([c]1ccccc1) | 379.3 |
| N-H | [NH]c1ccc(Cc2ccccc2)nc1 + hydrogen atom ([H]) | 377.9 |
| C-H | Nc1[c]cc(Cc2ccccc2)nc1 + hydrogen atom ([H]) | 470.3 |
| C-H | Nc1c[c]c(Cc2ccccc2)nc1 + hydrogen atom ([H]) | 470.8 |
| C-H | Nc1ccc([CH]c2ccccc2)nc1 + hydrogen atom ([H]) | 338.9 |
| C-H | Nc1ccc(Cc2[c]cccc2)nc1 + hydrogen atom ([H]) | 470.2 |
| C-H | Nc1ccc(Cc2c[c]ccc2)nc1 + hydrogen atom ([H]) | 470.1 |
| C-H | Nc1ccc(Cc2cc[c]cc2)nc1 + hydrogen atom ([H]) | 471.8 |
| C-H | Nc1[c]nc(Cc2ccccc2)cc1 + hydrogen atom ([H]) | 445.1 |

Nc1ccc(Cl)cn1

| bond | radicals formed | bond dissociation enthalpy (kJ/mol) |
| --- | --- | --- |
| C-N | amino radical ([NH2]) + Clc1cc[c]nc1 | 441.8 |
| C-Cl | Nc1cc[c]cn1 + chlorine atom ([Cl]) | 407.9 |
| N-H | [NH]c1ccc(Cl)cn1 + hydrogen atom ([H]) | 394.8 |
| C-H | Nc1[c]cc(Cl)cn1 + hydrogen atom ([H]) | 472.3 |
| C-H | Nc1c[c]c(Cl)cn1 + hydrogen atom ([H]) | 476.5 |
| C-H | Nc1ccc(Cl)[c]n1 + hydrogen atom ([H]) | 455.1 |

Nc1ccc(F)nc1

| bond | radicals formed | bond dissociation enthalpy (kJ/mol) |
| --- | --- | --- |
| C-N | amino radical ([NH2]) + Fc1cc[c]cn1 | 437.2 |
| C-F | Nc1cc[c]nc1 + fluorine atom ([F]) | 527.9 |
| N-H | [NH]c1ccc(F)nc1 + hydrogen atom ([H]) | 379.0 |
| C-H | Nc1[c]cc(F)nc1 + hydrogen atom ([H]) | 474.1 |
| C-H | Nc1c[c]c(F)nc1 + hydrogen atom ([H]) | 479.4 |
| C-H | Nc1[c]nc(F)cc1 + hydrogen atom ([H]) | 452.5 |